Calculated bond strengths (gas phase, 298.15 K, machine-learned potential, ±0.5 kcal/mol)

**COC(=O)c1cnccc1C(F)(F)F**

{"bond": "C-O", "radicals_formed": "[CH3] + [O]C(=O)c1cnccc1C(F)(F)F", "bond_dissociation_enthalpy_kcal_per_mol": 89.1}
{"bond": "C-O", "radicals_formed": "C[O] + O=[C]c1cnccc1C(F)(F)F", "bond_dissociation_enthalpy_kcal_per_mol": 99.2}
{"bond": "C-C", "radicals_formed": "CO[C]=O + FC(F)(F)c1[c]cncc1", "bond_dissociation_enthalpy_kcal_per_mol": 103.5}
{"bond": "C-C", "radicals_formed": "COC(=O)c1[c]ccnc1 + F[C](F)F", "bond_dissociation_enthalpy_kcal_per_mol": 104.2}
{"bond": "C-F", "radicals_formed": "COC(=O)c1cnccc1[C](F)F + [F]", "bond_dissociation_enthalpy_kcal_per_mol": 118.0}
{"bond": "C-H", "radicals_formed": "[CH2]OC(=O)c1cnccc1C(F)(F)F + [H]", "bond_dissociation_enthalpy_kcal_per_mol": 99.8}
{"bond": "C-H", "radicals_formed": "COC(=O)c1[c]nccc1C(F)(F)F + [H]", "bond_dissociation_enthalpy_kcal_per_mol": 109.2}
{"bond": "C-H", "radicals_formed": "COC(=O)c1cn[c]cc1C(F)(F)F + [H]", "bond_dissociation_enthalpy_kcal_per_mol": 108.3}
{"bond": "C-H", "radicals_formed": "COC(=O)c1cnc[c]c1C(F)(F)F + [H]", "bond_dissociation_enthalpy_kcal_per_mol": 114.6}

**O=S(=O)(CCl)NCCO**

{"bond": "C-S", "radicals_formed": "O=[S](=O)NCCO + [CH2]Cl", "bond_dissociation_enthalpy_kcal_per_mol": 68.4}
{"bond": "C-Cl", "radicals_formed": "[CH2]S(=O)(=O)NCCO + [Cl]", "bond_dissociation_enthalpy_kcal_per_mol": 82.4}
{"bond": "N-S", "radicals_formed": "O=[S](=O)CCl + [NH]CCO", "bond_dissociation_enthalpy_kcal_per_mol": 76.7}
{"bond": "C-N", "radicals_formed": "[NH]S(=O)(=O)CCl + [CH2]CO", "bond_dissociation_enthalpy_kcal_per_mol": 92.7}
{"bond": "C-C", "radicals_formed": "[CH2]NS(=O)(=O)CCl + [CH2]O", "bond_dissociation_enthalpy_kcal_per_mol": 83.8}
{"bond": "C-O", "radicals_formed": "[CH2]CNS(=O)(=O)CCl + [OH]", "bond_dissociation_enthalpy_kcal_per_mol": 96.0}
{"bond": "C-H", "radicals_formed": "O=S(=O)([CH]Cl)NCCO + [H]", "bond_dissociation_enthalpy_kcal_per_mol": 98.3}
{"bond": "N-H", "radicals_formed": "O=S(=O)(CCl)[N]CCO + [H]", "bond_dissociation_enthalpy_kcal_per_mol": 102.1}
{"bond": "C-H", "radicals_formed": "O=S(=O)(CCl)N[CH]CO + [H]", "bond_dissociation_enthalpy_kcal_per_mol": 95.2}
{"bond": "C-H", "radicals_formed": "O=S(=O)(CCl)NC[CH]O + [H]", "bond_dissociation_enthalpy_kcal_per_mol": 93.4}
{"bond": "O-H", "radicals_formed": "[O]CCNS(=O)(=O)CCl + [H]", "bond_dissociation_enthalpy_kcal_per_mol": 106.8}

**NCOc1nsc(Cl)n1**

{"bond": "C-N", "radicals_formed": "[NH2] + [CH2]Oc1nsc(Cl)n1", "bond_dissociation_enthalpy_kcal_per_mol": 92.7}
{"bond": "C-O", "radicals_formed": "[CH2]N + [O]c1nsc(Cl)n1", "bond_dissociation_enthalpy_kcal_per_mol": 72.2}
{"bond": "C-O", "radicals_formed": "NC[O] + Clc1n[c]ns1", "bond_dissociation_enthalpy_kcal_per_mol": 109.8}
{"bond": "C-Cl", "radicals_formed": "NCOc1n[c]sn1 + [Cl]", "bond_dissociation_enthalpy_kcal_per_mol": 94.2}
{"bond": "N-H", "radicals_formed": "[NH]COc1nsc(Cl)n1 + [H]", "bond_dissociation_enthalpy_kcal_per_mol": 104.8}
{"bond": "C-H", "radicals_formed": "N[CH]Oc1nsc(Cl)n1 + [H]", "bond_dissociation_enthalpy_kcal_per_mol": 98.6}

**CC(=O)CN1CC1CC(=O)O**

{"bond": "C-C", "radicals_formed": "[CH3] + O=[C]CN1CC1CC(=O)O", "bond_dissociation_enthalpy_kcal_per_mol": 85.6}
{"bond": "C-C", "radicals_formed": "C[C]=O + [CH2]N1CC1CC(=O)O", "bond_dissociation_enthalpy_kcal_per_mol": 79.6}
{"bond": "C-N", "radicals_formed": "[CH2]C(C)=O + O=C(O)CC1C[N]1", "bond_dissociation_enthalpy_kcal_per_mol": 74.7}
{"bond": "C-C", "radicals_formed": "CC(=O)CN1[CH]C1 + [CH2]C(=O)O", "bond_dissociation_enthalpy_kcal_per_mol": 93.3}
{"bond": "C-C", "radicals_formed": "[CH2]C1CN1CC(C)=O + O=[C]O", "bond_dissociation_enthalpy_kcal_per_mol": 91.0}
{"bond": "C-O", "radicals_formed": "CC(=O)CN1CC1C[C]=O + [OH]", "bond_dissociation_enthalpy_kcal_per_mol": 109.9}
{"bond": "C-H", "radicals_formed": "[CH2]C(=O)CN1CC1CC(=O)O + [H]", "bond_dissociation_enthalpy_kcal_per_mol": 95.8}
{"bond": "C-H", "radicals_formed": "CC(=O)[CH]N1CC1CC(=O)O + [H]", "bond_dissociation_enthalpy_kcal_per_mol": 83.3}
{"bond": "C-H", "radicals_formed": "CC(=O)CN1[CH]C1CC(=O)O + [H]", "bond_dissociation_enthalpy_kcal_per_mol": 104.3}
{"bond": "C-H", "radicals_formed": "CC(=O)CN1C[C]1CC(=O)O + [H]", "bond_dissociation_enthalpy_kcal_per_mol": 105.5}
{"bond": "C-H", "radicals_formed": "CC(=O)CN1CC1[CH]C(=O)O + [H]", "bond_dissociation_enthalpy_kcal_per_mol": 92.9}
{"bond": "O-H", "radicals_formed": "CC(=O)CN1CC1CC([O])=O + [H]", "bond_dissociation_enthalpy_kcal_per_mol": 110.3}

**CS(=O)c1ccc(B(O)O)cc1**

{"bond": "C-S", "radicals_formed": "[CH3] + O=[S]c1ccc(B(O)O)cc1", "bond_dissociation_enthalpy_kcal_per_mol": 51.1}
{"bond": "C-S", "radicals_formed": "C[S]=O + OB(O)c1cc[c]cc1", "bond_dissociation_enthalpy_kcal_per_mol": 65.6}
{"bond": "C-B", "radicals_formed": "CS(=O)c1cc[c]cc1 + O[B]O", "bond_dissociation_enthalpy_kcal_per_mol": 117.8}
{"bond": "B-O", "radicals_formed": "CS(=O)c1ccc([B]O)cc1 + [OH]", "bond_dissociation_enthalpy_kcal_per_mol": 148.6}
{"bond": "C-H", "radicals_formed": "[CH2]S(=O)c1ccc(B(O)O)cc1 + [H]", "bond_dissociation_enthalpy_kcal_per_mol": 102.3}
{"bond": "C-H", "radicals_formed": "CS(=O)c1[c]cc(B(O)O)cc1 + [H]", "bond_dissociation_enthalpy_kcal_per_mol": 112.4}
{"bond": "C-H", "radicals_formed": "CS(=O)c1c[c]c(B(O)O)cc1 + [H]", "bond_dissociation_enthalpy_kcal_per_mol": 110.2}
{"bond": "O-H", "radicals_formed": "CS(=O)c1ccc(B([O])O)cc1 + [H]", "bond_dissociation_enthalpy_kcal_per_mol": 115.4}